Proton affinities (calculated, gas phase, 298.15 K, ±1.8 kJ/mol)

**O=C(CO)CCl**

ion formed: atom, proton affinity (kJ/mol)
OCC(=[OH+])CCl: O, 793
O=C(C[OH2+])CCl: O, 775

**O=C(CO)C[N+](=O)[O-]**

O=[N+]([O-])CC(=[OH+])CO: O, 771
O=C(C[OH2+])C[N+](=O)[O-]: O, 756